Geometry, calculated (gas phase, Å, at the energy minimum)

21
C7H9FN2OS
H 2.2941 3.6527 -0.4763
S -0.7469 1.9525 0.4213
H -0.4613 -1.6271 2.3045
H -0.3752 -0.0352 2.6557
C 0.5104 -0.5204 0.8813
N -1.1720 -1.5438 -0.5532
H -0.2590 4.2358 -0.2725
C -1.6639 -2.3097 -1.6329
O 1.0213 -1.6763 -1.1573
C 1.7730 1.5993 0.1699
N -0.5168 -0.6985 1.9055
F -1.7936 -3.6468 -1.2753
H -0.9583 -2.2563 -2.4554
C 1.5269 2.9552 -0.1795
H -2.6531 -1.9646 -1.9203
C 0.6354 0.9287 0.5206
H 2.7450 1.1303 0.1548
H -1.7763 -1.2636 0.2027
H 1.5033 -0.8719 1.1724
C 0.1622 -1.3224 -0.3792
C 0.2051 3.2822 -0.0868
SMILES: N[C@@H](C(=O)NCF)c1cccs1